Enthalpies of isomers, computed (isolated molecules, 298.15 K):

C11H21N5O (±3 kJ/mol)

isomer	ΔH relative to the lowest isomer listed (kJ/mol)
CN(C)CC#C[C@H]1C[C@@H](CN)[C@@H]1NNC(N)=O	2.4
CC(C)(CN[C@H]1CCCNCC1)c1nnon1	0.0

C12H21N5O2 (±3 kJ/mol)

isomer	ΔH relative to the lowest isomer listed (kJ/mol)
CC(=O)[C@]1(CC[C@@H](C)n2cnnn2)C[C@H]1COCN	143.6
CC(=O)NCn1nc(C(C)=O)cc1N(C)CN(C)C	0.0

C5H10S2Si (±0.8 kJ/mol)

isomer	ΔH relative to the lowest isomer listed (kJ/mol)
C=C[C@H](S)S/C=C\[SiH3]	6.2
C=C[C@H](S)S/C=C/[SiH3]	0.0

C13H16F2O2 (±3 kJ/mol)

isomer	ΔH relative to the lowest isomer listed (kJ/mol)
Oc1ccccc1[C@H](O)[C@H]1CC[C@H](C(F)F)C1	35.4
C[C@H](CCc1ccccc1)OC(=O)CC(F)F	8.6
Cc1ccc(C[C@H](C)OC(=O)CC(F)F)cc1	0.0

C11H20O (±2 kJ/mol)

isomer	ΔH relative to the lowest isomer listed (kJ/mol)
C=C[C@H](CC)OC/C=C/C(C)C	14.1
C=C[C@H](OC/C=C/C)C(C)(C)C	5.9
C=C[C@H](CC)C[C@H](C=C)CCO	0.0

C17H22N4O (±1.3 kJ/mol)

isomer	ΔH relative to the lowest isomer listed (kJ/mol)
CN/C(=N/O)c1ccc(NCc2cccnc2)cc1C(C)C	9.4
CN/C(=N\O)c1ccc(NCc2cccnc2)cc1C(C)C	0.0

C5H11N5 (±1.9 kJ/mol)

isomer	ΔH relative to the lowest isomer listed (kJ/mol)
CN(C)[C@H](N)n1ccnn1	94.3
CN(C)c1n[nH]c(CN)n1	0.0

C7H10O5 (±2 kJ/mol)

isomer	ΔH relative to the lowest isomer listed (kJ/mol)
COCC(=O)CCC(=O)C(=O)O	86.2
CC(=O)OC[C@H](C(=O)O)[C@H]1CO1	83.9
COC(=O)CC(=O)C(=O)CCO	76.7
C=C[C@H](OC(C)=O)OC(=O)CO	65.0
COC(=O)CC(=O)/C=C(\O)OC	52.0
COC(=O)/C=C/[C@H](O)CC(=O)O	23.1
O=C(O)CCC(=O)/C=C(\O)CO	6.3
CC(=O)[C@H](O)CC(=O)CC(=O)O	0.0